Calculated bonds broken and formed (gas phase, 298.15 K, bond dissociation enthalpies in kcal/mol, ±0.6 kcal/mol)

CC(C)(C)COC(=O)C(O)Cl + hydrogen ([H][H]) -> CC(C)(C)COC(=O)CCl + water (O): ΔH -14.4 kcal/mol
  broken: C-O in CC(C)(C)COC(=O)C(O)Cl 91.6, H-H in hydrogen ([H][H]) 104.1
  formed: C-H in CC(C)(C)COC(=O)CCl 91.5, O-H in water (O) 118.6

CC(C)C(O)C(=O)OCBr + hydrogen peroxide (OO) -> 2-propanol (CC(C)O) + O=C(OCBr)C(O)O: ΔH -54.4 kcal/mol
  broken: C-C in CC(C)C(O)C(=O)OCBr 74.7, O-O in hydrogen peroxide (OO) 50.1
  formed: C-O in 2-propanol (CC(C)O) 95.4, C-O in O=C(OCBr)C(O)O 83.8

CC(C)C(O)C(=O)OCC(C)(C)C + hydrogen peroxide (OO) -> tert-butanol (CC(C)(C)O) + CC(C)C(O)C(=O)OCO: ΔH -58.4 kcal/mol
  broken: C-C in CC(C)C(O)C(=O)OCC(C)(C)C 88.6, O-O in hydrogen peroxide (OO) 50.1
  formed: C-O in tert-butanol (CC(C)(C)O) 96.1, C-O in CC(C)C(O)C(=O)OCO 101.0

CC(C)C(O)C(=O)OCC(F)(F)F + hydrogen ([H][H]) -> CC(C)C(O)C(=O)O + CC(F)(F)F: ΔH -23.9 kcal/mol
  broken: O-C in CC(C)C(O)C(=O)OCC(F)(F)F 89.8, H-H in hydrogen ([H][H]) 104.1
  formed: O-H in CC(C)C(O)C(=O)O 111.7, C-H in CC(F)(F)F 106.1